Reaction energies, computed (gas phase, 298.15 K, from a machine-learned potential, ±2 kJ/mol):

{"reaction": "CC(CC#N)=[N+]=[N-] + O -> CC(O)CC#N + N#N", "type": "exchange of diazo nitrogen for water", "reaction_enthalpy_kj_per_mol": -264.5}
{"reaction": "CC(CC#N)=[N+]=[N-] + O -> CC(CC(N)=O)=[N+]=[N-]", "type": "addition of water to the C≡N bond", "reaction_enthalpy_kj_per_mol": -76.9}
{"reaction": "CC(CC#N)=[N+]=[N-] + ClCl -> N#CCC(CCl)=[N+]=[N-] + Cl", "type": "chlorination of a saturated carbon", "reaction_enthalpy_kj_per_mol": -117.5}
{"reaction": "CC(CC#N)=[N+]=[N-] + ClCl -> CC(=[N+]=[N-])C(Cl)C#N + Cl", "type": "chlorination of a saturated carbon", "reaction_enthalpy_kj_per_mol": -104.4}
{"reaction": "CC(CC#N)=[N+]=[N-] + C -> C#N + CCC(C)=[N+]=[N-]", "type": "exchange of groups with methane", "reaction_enthalpy_kj_per_mol": 31.1}
{"reaction": "CC(CC(=O)O)=[N+]=[N-] + ClCl -> [N-]=[N+]=C(CCl)CC(=O)O + Cl", "type": "chlorination of a saturated carbon", "reaction_enthalpy_kj_per_mol": -121.0}
{"reaction": "CC(CC(=O)O)=[N+]=[N-] + CN -> CNC(=O)CC(C)=[N+]=[N-] + O", "type": "condensation of the acid with methylamine", "reaction_enthalpy_kj_per_mol": -27.1}
{"reaction": "CC(CC(=O)O)=[N+]=[N-] + ClCl -> CC(=[N+]=[N-])C(Cl)C(=O)O + Cl", "type": "chlorination of a saturated carbon", "reaction_enthalpy_kj_per_mol": -107.0}
{"reaction": "CC(CC(=O)O)=[N+]=[N-] + CO -> COC(=O)CC(C)=[N+]=[N-] + O", "type": "esterification with methanol", "reaction_enthalpy_kj_per_mol": -21.0}
{"reaction": "CC(CC(=O)O)=[N+]=[N-] + C -> CC + [N-]=[N+]=CCC(=O)O", "type": "exchange of groups with methane", "reaction_enthalpy_kj_per_mol": 20.0}
{"reaction": "CC(CC(=O)O)=[N+]=[N-] -> CC(C)=[N+]=[N-] + O=C=O", "type": "loss of carbon dioxide", "reaction_enthalpy_kj_per_mol": -32.6}
{"reaction": "CC(CC(=O)O)=[N+]=[N-] + O -> CC(O)CC(=O)O + N#N", "type": "exchange of diazo nitrogen for water", "reaction_enthalpy_kj_per_mol": -265.5}
{"reaction": "CC(CN)=[N+]=[N-] + O -> CC(O)CN + N#N", "type": "exchange of diazo nitrogen for water", "reaction_enthalpy_kj_per_mol": -261.4}
{"reaction": "CC(CN)=[N+]=[N-] + C -> CC(C)=[N+]=[N-] + CN", "type": "exchange of groups with methane", "reaction_enthalpy_kj_per_mol": 20.4}
{"reaction": "CC(CN)=[N+]=[N-] + ClCl -> [N-]=[N+]=C(CN)CCl + Cl", "type": "chlorination of a saturated carbon", "reaction_enthalpy_kj_per_mol": -123.0}
{"reaction": "CC(CN)=[N+]=[N-] + C -> CC + [N-]=[N+]=CCN", "type": "exchange of groups with methane", "reaction_enthalpy_kj_per_mol": 17.3}
{"reaction": "CC(CN)=[N+]=[N-] + ClCl -> CC(=[N+]=[N-])C(N)Cl + Cl", "type": "chlorination of a saturated carbon", "reaction_enthalpy_kj_per_mol": -144.1}
{"reaction": "CC(CO)=[N+]=[N-] -> CC(C=O)=[N+]=[N-] + [H][H]", "type": "loss of hydrogen from the alcohol", "reaction_enthalpy_kj_per_mol": 32.6}
{"reaction": "CC(CO)=[N+]=[N-] + O -> CC(O)CO + N#N", "type": "exchange of diazo nitrogen for water", "reaction_enthalpy_kj_per_mol": -255.4}
{"reaction": "CC(CO)=[N+]=[N-] + ClCl -> [N-]=[N+]=C(CO)CCl + Cl", "type": "chlorination of a saturated carbon", "reaction_enthalpy_kj_per_mol": -123.0}
{"reaction": "CC(CO)=[N+]=[N-] + ClCl -> CC(=[N+]=[N-])C(O)Cl + Cl", "type": "chlorination of a saturated carbon", "reaction_enthalpy_kj_per_mol": -132.4}
{"reaction": "CC(CO)=[N+]=[N-] + C -> CC + [N-]=[N+]=CCO", "type": "exchange of groups with methane", "reaction_enthalpy_kj_per_mol": 17.5}